Bond dissociation enthalpy by substituent, calculated (gas phase, 298.15 K, ±2 kJ/mol)

substituent,molecule,product,bond dissociation enthalpy (kJ/mol)
4-nitrophenyl,O=[N+]([O-])C(=S)Cc1ccc([N+](=O)[O-])cc1,O=[N+]([O-])[C]=S + [CH2]c1ccc([N+](=O)[O-])cc1,316
4-pyridyl,O=[N+]([O-])C(=S)Cc1ccncc1,O=[N+]([O-])[C]=S + [CH2]c1ccncc1,323
acetoxy,CC(=O)OCC(=S)[N+](=O)[O-],[CH2]OC(C)=O + O=[N+]([O-])[C]=S,360
H,CC(=S)[N+](=O)[O-],[CH3] + O=[N+]([O-])[C]=S,376
methoxymethyl,COCCC(=S)[N+](=O)[O-],[CH2]COC + O=[N+]([O-])[C]=S,378
aminomethyl,NCCC(=S)[N+](=O)[O-],[CH2]CN + O=[N+]([O-])[C]=S,379

substituent,molecule,product,bond dissociation enthalpy (kJ/mol)
carbamoyl,NC(=O)c1ccc2cc(S)oc2c1,NC(=O)c1[c]c2oc(S)cc2cc1 + [H],475
tert-butyl,CC(C)(C)c1ccc2cc(S)oc2c1,CC(C)(C)c1[c]c2oc(S)cc2cc1 + [H],476
dimethylamino,CN(C)c1ccc2cc(S)oc2c1,CN(C)c1[c]c2oc(S)cc2cc1 + [H],477
acetyl,CC(=O)c1ccc2cc(S)oc2c1,CC(=O)c1[c]c2oc(S)cc2cc1 + [H],478
isopropyl,CC(C)c1ccc2cc(S)oc2c1,CC(C)c1[c]c2oc(S)cc2cc1 + [H],479
methylthio,CSc1ccc2cc(S)oc2c1,CSc1[c]c2oc(S)cc2cc1 + [H],480
vinyl,C=Cc1ccc2cc(S)oc2c1,C=Cc1[c]c2oc(S)cc2cc1 + [H],481
benzyl,Sc1cc2ccc(Cc3ccccc3)cc2o1,Sc1cc2ccc(Cc3ccccc3)[c]c2o1 + [H],481
methyl,Cc1ccc2cc(S)oc2c1,Cc1[c]c2oc(S)cc2cc1 + [H],482
phenyl,Sc1cc2ccc(-c3ccccc3)cc2o1,Sc1cc2ccc(-c3ccccc3)[c]c2o1 + [H],482
cyclopropyl,Sc1cc2ccc(C3CC3)cc2o1,Sc1cc2ccc(C3CC3)[c]c2o1 + [H],482
mercapto,Sc1ccc2cc(S)oc2c1,Sc1[c]c2oc(S)cc2cc1 + [H],482
amino,Nc1ccc2cc(S)oc2c1,Nc1[c]c2oc(S)cc2cc1 + [H],485
hydroxy,Oc1ccc2cc(S)oc2c1,Oc1[c]c2oc(S)cc2cc1 + [H],485
methoxycarbonyl,COC(=O)c1ccc2cc(S)oc2c1,COC(=O)c1[c]c2oc(S)cc2cc1 + [H],486
bromo,Sc1cc2ccc(Br)cc2o1,Sc1cc2ccc(Br)[c]c2o1 + [H],487
acetamido,CC(=O)Nc1ccc2cc(S)oc2c1,CC(=O)Nc1[c]c2oc(S)cc2cc1 + [H],487
methylsulfonyl,CS(=O)(=O)c1ccc2cc(S)oc2c1,CS(=O)(=O)c1[c]c2oc(S)cc2cc1 + [H],490
acetoxy,CC(=O)Oc1ccc2cc(S)oc2c1,CC(=O)Oc1[c]c2oc(S)cc2cc1 + [H],491
fluoro,Fc1ccc2cc(S)oc2c1,Fc1[c]c2oc(S)cc2cc1 + [H],493

substituent,molecule,product,bond dissociation enthalpy (kJ/mol)
vinyl,C=CC=C=CCC(=C)C,C=CC=C=[C]CC(=C)C + [H],342
isopropenyl,C=C(C)C=C=CCC(=C)C,C=C(C)C=C=[C]CC(=C)C + [H],343
4-pyridyl,C=C(C)CC=C=Cc1ccncc1,C=C(C)C[C]=C=Cc1ccncc1 + [H],346
acetyl,C=C(C)CC=C=CC(C)=O,C=C(C)C[C]=C=CC(C)=O + [H],359
methylsulfinyl,C=C(C)CC=C=CS(C)=O,C=C(C)C[C]=C=CS(C)=O + [H],366
H,C=C=CCC(=C)C,C=C=[C]CC(=C)C + [H],369
silyl,C=C(C)CC=C=C[SiH3],C=C(C)C[C]=C=C[SiH3] + [H],371